**Conformers (calculated, gas phase, atoms numbered as in the SMILES, hydrogens last, ±0.004 eV)**

Nc1nnc(C(F)(F)F)n1CO:

| conformer | shape | relative energy (eV) |
| --- | --- | --- |
| 1 | H13-N1-C2-N3 -6°; N4-C5-C6-F7 5°; C5-N10-C11-O12 107°; N10-C11-O12-H17 -72° | 0.000 |
| 2 | H13-N1-C2-N3 -4°; N4-C5-C6-F7 120°; C5-N10-C11-O12 100°; N10-C11-O12-H17 64° | 0.101 |

Nc1nnc(/C=C(/Cl)[C@@]2([N+](=O)[O-])CCSC2)c(Cl)n1:

| conformer | shape | relative energy (eV) |
| --- | --- | --- |
| 1 | H20-N1-C2-N3 -14°; N4-C5-C6-C7 50°; C6-C7-C9-N10 33°; C7-C9-N10-O11 -134° | 0.000 |
| 2 | H20-N1-C2-N3 166°; N4-C5-C6-C7 -59°; C6-C7-C9-N10 -33°; C7-C9-N10-O11 -57° | 0.014 |
| 3 | H20-N1-C2-N3 -169°; N4-C5-C6-C7 -13°; C6-C7-C9-N10 68°; C7-C9-N10-O11 -159° | 0.049 |
| 4 | H20-N1-C2-N3 -170°; N4-C5-C6-C7 -29°; C6-C7-C9-N10 79°; C7-C9-N10-O11 31° | 0.049 |
| 5 | H20-N1-C2-N3 168°; N4-C5-C6-C7 80°; C6-C7-C9-N10 97°; C7-C9-N10-O11 108° | 0.080 |

Nc1nnc(/C=C(\Cl)[C@@]2([N+](=O)[O-])CCSC2)c(Cl)n1:

| conformer | shape | relative energy (eV) |
| --- | --- | --- |
| 1 | H20-N1-C2-N3 167°; N4-C5-C6-C7 -44°; C6-C7-C9-N10 112°; C7-C9-N10-O11 112° | 0.000 |
| 2 | H20-N1-C2-N3 -12°; N4-C5-C6-C7 -43°; C6-C7-C9-N10 -2°; C7-C9-N10-O11 94° | 0.010 |
| 3 | H20-N1-C2-N3 166°; N4-C5-C6-C7 120°; C6-C7-C9-N10 129°; C7-C9-N10-O11 128° | 0.011 |
| 4 | H20-N1-C2-N3 166°; N4-C5-C6-C7 120°; C6-C7-C9-N10 -113°; C7-C9-N10-O11 63° | 0.017 |
| 5 | H20-N1-C2-N3 -12°; N4-C5-C6-C7 -124°; C6-C7-C9-N10 -117°; C7-C9-N10-O11 -117° | 0.030 |

Nc1nnc(Cl)cc1[C@@H](CO)NC(=O)N1CC[C@@H]2CCNC[C@@H]21:

| conformer | shape | relative energy (eV) |
| --- | --- | --- |
| 1 | H24-N1-C2-N3 -10°; C7-C8-C9-C10 -45°; C8-C9-C10-O11 74°; C9-C10-O11-H30 176°; C8-C9-N12-C13 76°; C17 on C18 axial; N15 on C23 equatorial; hydrogen bond N1-H···O14 1.92 Å | 0.000 |
| 2 | H24-N1-C2-N3 -10°; C7-C8-C9-C10 109°; C8-C9-C10-O11 80°; C9-C10-O11-H30 68°; C8-C9-N12-C13 116°; C17 on C18 axial; N15 on C23 equatorial; hydrogen bond N1-H···O11 1.98 Å | 0.013 |
| 3 | H24-N1-C2-N3 152°; C7-C8-C9-C10 -13°; C8-C9-C10-O11 -172°; C9-C10-O11-H30 -4°; C8-C9-N12-C13 138°; C17 on C18 equatorial; N15 on C23 axial; hydrogen bond O11-H···O14 1.93 Å | 0.088 |
| 4 | H24-N1-C2-N3 -11°; C7-C8-C9-C10 -27°; C8-C9-C10-O11 75°; C9-C10-O11-H30 172°; C8-C9-N12-C13 108°; hydrogen bond N1-H···O14 1.90 Å | 0.101 |
| 5 | H24-N1-C2-N3 -138°; C7-C8-C9-C10 110°; C8-C9-C10-O11 79°; C9-C10-O11-H30 73°; C8-C9-N12-C13 98°; hydrogen bond N1-H···O11 1.97 Å | 0.141 |

Nc1nnc(Cl)cc1[C@@H](CO)NC(=O)N1CC[C@@H]2CCNC[C@H]21:

| conformer | shape | relative energy (eV) |
| --- | --- | --- |
| 1 | H24-N1-C2-N3 -138°; C7-C8-C9-C10 111°; C8-C9-C10-O11 80°; C9-C10-O11-H30 72°; C8-C9-N12-C13 96°; C17 on C18 equatorial; N15 on C23 equatorial; hydrogen bond N1-H···O11 1.97 Å | 0.000 |
| 2 | H24-N1-C2-N3 -13°; C7-C8-C9-C10 -99°; C8-C9-C10-O11 69°; C9-C10-O11-H30 -76°; C8-C9-N12-C13 65°; C17 on C18 equatorial; N15 on C23 equatorial | 0.017 |
| 3 | H24-N1-C2-N3 -12°; C7-C8-C9-C10 -11°; C8-C9-C10-O11 69°; C9-C10-O11-H30 166°; C8-C9-N12-C13 157°; C17 on C18 equatorial; N15 on C23 equatorial | 0.052 |
| 4 | H24-N1-C2-N3 5°; C7-C8-C9-C10 -138°; C8-C9-C10-O11 29°; C9-C10-O11-H30 60°; C8-C9-N12-C13 -69°; C17 on C18 equatorial; N15 on C23 equatorial; hydrogen bond N1-H···O11 2.11 Å; hydrogen bond O11-H···O14 1.88 Å | 0.061 |
| 5 | H24-N1-C2-N3 147°; C7-C8-C9-C10 107°; C8-C9-C10-O11 176°; C9-C10-O11-H30 -177°; C8-C9-N12-C13 75°; C17 on C18 equatorial; N15 on C23 equatorial | 0.070 |

Nc1nnc(NC(=O)Nc2cccc3ccccc23)o1:

| conformer | shape | relative energy (eV) |
| --- | --- | --- |
| 1 | H21-N1-C2-N3 146°; N4-C5-N6-C7 0°; C5-N6-C7-O8 -180°; N6-C7-N9-C10 180°; C7-N9-C10-C11 2°; hydrogen bond N9-H···N4 1.91 Å | 0.000 |
| 2 | H21-N1-C2-N3 -15°; N4-C5-N6-C7 -6°; C5-N6-C7-O8 -170°; N6-C7-N9-C10 -173°; C7-N9-C10-C11 116°; hydrogen bond N9-H···N4 1.94 Å | 0.114 |
| 3 | H21-N1-C2-N3 139°; N4-C5-N6-C7 139°; C5-N6-C7-O8 -156°; N6-C7-N9-C10 -179°; C7-N9-C10-C11 -16° | 0.253 |